# Computed bond dissociation enthalpies of C#CN1CCOC(Cc2ccccc2)C1 (isolated molecules, 298.15 K, ±3 kJ/mol)

| bond | radicals formed | bond dissociation enthalpy (kJ/mol) |
| --- | --- | --- |
| C-N | [C]#C + c1ccc(CC2C[N]CCO2)cc1 | 479 |
| C-C | C#CN1C[CH]OCC1 + [CH2]c1ccccc1 | 326 |
| C-C | C#CN1CCOC([CH2])C1 + [c]1ccccc1 | 436 |
| C-H | [C]#CN1CCOC(Cc2ccccc2)C1 + [H] | 476 |
| C-H | C#CN1[CH]COC(Cc2ccccc2)C1 + [H] | 395 |
| C-H | C#CN1C[CH]OC(Cc2ccccc2)C1 + [H] | 408 |
| C-H | C#CN1CCO[C](Cc2ccccc2)C1 + [H] | 404 |
| C-H | C#CN1CCOC([CH]c2ccccc2)C1 + [H] | 382 |
| C-H | C#CN1CCOC(Cc2[c]cccc2)C1 + [H] | 471 |
| C-H | C#CN1CCOC(Cc2c[c]ccc2)C1 + [H] | 471 |
| C-H | C#CN1CCOC(Cc2cc[c]cc2)C1 + [H] | 473 |
| C-H | C#CN1[CH]C(Cc2ccccc2)OCC1 + [H] | 395 |